Calculated conformers (isolated molecules, atoms numbered as in the SMILES, hydrogens last, machine-learned potential, ±0.1 kcal/mol)

OCC[C@@H]1C[C@@H]2CC[C@]2(C[C@@H]2CC[C@@H]3CCCCCC[C@@H]3C2)C1

| conformer | shape | energy above the lowest (kcal/mol) |
| --- | --- | --- |
| 1 | H24-O1-C2-C3 63°; O1-C2-C3-C4 57°; C2-C3-C4-C5 -177°; C8-C9-C10-C11 179°; C9-C10-C11-C12 -71° | 0.00 |
| 2 | H24-O1-C2-C3 62°; O1-C2-C3-C4 57°; C2-C3-C4-C5 -179°; C8-C9-C10-C11 -47°; C9-C10-C11-C12 -59°; C10 on C11 axial; C15 on C14 equatorial; C20 on C21 axial | 0.55 |
| 3 | H24-O1-C2-C3 178°; O1-C2-C3-C4 176°; C2-C3-C4-C5 -177°; C8-C9-C10-C11 -47°; C9-C10-C11-C12 -61°; C10 on C11 axial; C15 on C14 equatorial; C20 on C21 axial | 1.01 |
| 4 | H24-O1-C2-C3 -60°; O1-C2-C3-C4 -65°; C2-C3-C4-C5 -171°; C8-C9-C10-C11 -62°; C9-C10-C11-C12 -64° | 1.40 |
| 5 | H24-O1-C2-C3 59°; O1-C2-C3-C4 179°; C2-C3-C4-C5 -64°; C8-C9-C10-C11 -75°; C9-C10-C11-C12 -162°; C10 on C11 axial; C15 on C14 equatorial; C20 on C21 axial | 1.41 |

OCC[C@@H]1C[C@@H]2CC[C@]2(C[C@@H]2CC[C@H]3CCCCCC[C@H]3C2)C1

| conformer | shape | energy above the lowest (kcal/mol) |
| --- | --- | --- |
| 1 | H24-O1-C2-C3 -64°; O1-C2-C3-C4 62°; C2-C3-C4-C5 -178°; C8-C9-C10-C11 177°; C9-C10-C11-C12 -71°; C10 on C11 equatorial; C15 on C14 equatorial; C20 on C21 axial | 0.00 |
| 2 | H24-O1-C2-C3 -60°; O1-C2-C3-C4 -62°; C2-C3-C4-C5 -167°; C8-C9-C10-C11 165°; C9-C10-C11-C12 -149°; C10 on C11 equatorial; C15 on C14 equatorial; C20 on C21 axial | 0.95 |
| 3 | H24-O1-C2-C3 -175°; O1-C2-C3-C4 -178°; C2-C3-C4-C5 -63°; C8-C9-C10-C11 81°; C9-C10-C11-C12 -62°; C10 on C11 equatorial; C15 on C14 equatorial; C20 on C21 axial | 1.37 |
| 4 | H24-O1-C2-C3 -178°; O1-C2-C3-C4 -71°; C2-C3-C4-C5 -172°; C8-C9-C10-C11 81°; C9-C10-C11-C12 -62°; C10 on C11 equatorial; C15 on C14 equatorial; C20 on C21 axial | 1.92 |
| 5 | H24-O1-C2-C3 60°; O1-C2-C3-C4 176°; C2-C3-C4-C5 -177°; C8-C9-C10-C11 31°; C9-C10-C11-C12 -177°; C10 on C11 equatorial; C15 on C14 equatorial; C20 on C21 axial | 2.17 |

OCC[C@@H]1C[C@H]2CCCC[C@@H]2N1

| conformer | shape | energy above the lowest (kcal/mol) |
| --- | --- | --- |
| 1 | H13-O1-C2-C3 -41°; O1-C2-C3-C4 69°; C2-C3-C4-C5 60°; C5 on C6 equatorial; N12 on C11 equatorial; hydrogen bond O1-H···N12 1.94 Å | 0.00 |
| 2 | H13-O1-C2-C3 42°; O1-C2-C3-C4 -74°; C2-C3-C4-C5 167°; C5 on C6 equatorial; N12 on C11 equatorial; hydrogen bond O1-H···N12 1.97 Å | 0.76 |
| 3 | H13-O1-C2-C3 51°; O1-C2-C3-C4 -64°; C2-C3-C4-C5 -173°; C5 on C6 equatorial; N12 on C11 equatorial; hydrogen bond O1-H···N12 2.04 Å | 1.35 |
| 4 | H13-O1-C2-C3 -69°; O1-C2-C3-C4 45°; C2-C3-C4-C5 166°; C5 on C6 equatorial; N12 on C11 equatorial | 3.13 |
| 5 | H13-O1-C2-C3 62°; O1-C2-C3-C4 57°; C2-C3-C4-C5 173°; C5 on C6 equatorial; N12 on C11 equatorial | 3.28 |

OCC[C@@H]1C[C@H]2CCCC[C@H]2N1

| conformer | shape | energy above the lowest (kcal/mol) |
| --- | --- | --- |
| 1 | H13-O1-C2-C3 -44°; O1-C2-C3-C4 72°; C2-C3-C4-C5 74°; C5 on C6 equatorial; N12 on C11 axial; hydrogen bond O1-H···N12 1.93 Å | 0.00 |
| 2 | H13-O1-C2-C3 177°; O1-C2-C3-C4 -70°; C2-C3-C4-C5 -174°; C5 on C6 equatorial; N12 on C11 axial; hydrogen bond N12-H···O1 2.16 Å | 2.58 |
| 3 | H13-O1-C2-C3 171°; O1-C2-C3-C4 179°; C2-C3-C4-C5 -176°; C5 on C6 equatorial; N12 on C11 axial | 3.36 |
| 4 | H13-O1-C2-C3 -180°; O1-C2-C3-C4 -60°; C2-C3-C4-C5 -61°; C5 on C6 equatorial; N12 on C11 axial | 3.45 |
| 5 | H13-O1-C2-C3 62°; O1-C2-C3-C4 179°; C2-C3-C4-C5 -65°; C5 on C6 equatorial; N12 on C11 axial | 3.79 |